A distorted molecule: calculated positions (bohr) and forces (hartree/bohr, ±0.00018); atoms in the order of the SMILES, hydrogens last

CC(=O)O/C=C\OCC(C)(C)C:

Energy above the relaxed shape: 0.1442 hartree

atom,x (bohr),y (bohr),z (bohr),Fx (hartree/bohr),Fy (hartree/bohr),Fz (hartree/bohr)
C1,-5.718,-1.692,-6.585,0.0504,0.0160,-0.0069
C2,-6.160,-2.432,-3.872,-0.1312,-0.0684,-0.0012
O3,-8.232,-3.560,-3.177,0.0838,0.0455,-0.0235
O4,-4.364,-1.858,-2.374,0.0766,0.0314,0.0378
C5,-4.265,-2.381,0.233,-0.1837,-0.0701,-0.0710
C6,-2.536,-2.000,1.793,0.0880,0.0641,0.0259
O7,-0.681,-0.408,0.988,0.0204,-0.0186,-0.0340
C8,1.134,0.235,2.723,-0.0266,-0.0155,0.1192
C9,3.536,1.297,1.755,-0.0100,0.0095,0.0300
C10,2.780,3.516,0.271,-0.0048,0.0380,-0.0500
C11,5.221,2.396,4.092,-0.0703,-0.0919,-0.0131
C12,4.847,-0.698,0.166,-0.1277,-0.0864,0.1063
H13,-5.397,0.494,-6.576,0.0006,-0.0426,-0.0069
H14,-7.212,-2.187,-7.847,-0.0172,0.0001,0.0034
H15,-4.000,-2.838,-7.448,-0.0269,0.0318,0.0240
H16,-6.245,-3.223,0.748,0.0469,0.0097,-0.0030
H17,-2.539,-2.262,3.757,-0.0098,-0.0138,0.0213
H18,1.707,-1.432,4.144,-0.0144,0.0221,-0.0334
H19,-0.081,1.529,4.140,0.0385,-0.0114,-0.0225
H20,1.679,3.110,-1.407,-0.0115,-0.0155,-0.0004
H21,1.654,5.008,1.158,0.0065,-0.0061,0.0116
H22,4.315,4.426,-0.723,0.0162,0.0075,0.0082
H23,3.937,3.585,5.018,-0.0108,0.0197,0.0198
H24,5.784,0.763,5.296,0.0037,0.0177,-0.0072
H25,6.572,3.336,3.173,0.0628,0.0365,-0.0231
H26,6.270,0.131,-0.287,0.1791,0.0903,-0.0709
H27,5.497,-2.275,1.502,-0.0162,0.0143,-0.0249
H28,3.730,-1.231,-1.389,-0.0124,-0.0138,-0.0155